Reaction enthalpies from bond strengths, calculated (gas phase, 298.15 K, bond dissociation enthalpies in kJ/mol, ±3 kJ/mol)

COc1ccc(CC(=O)Oc2ccccc2)cc1 + hydrogen ([H][H]) -> COc1ccc(CC(=O)O)cc1 + benzene (c1ccccc1)
Broken: O-C in COc1ccc(CC(=O)Oc2ccccc2)cc1 419, H-H in hydrogen ([H][H]) 435
Formed: O-H in COc1ccc(CC(=O)O)cc1 456, C-H in benzene (c1ccccc1) 471
ΔH = 854 - 927 = -73 kJ/mol

COC(=O)C1CCCCC1=O + chlorine (ClCl) -> O=C1CCCCC1Cl + COC(=O)Cl
Broken: C-C in COC(=O)C1CCCCC1=O 350, Cl-Cl in chlorine (ClCl) 242
Formed: C-Cl in O=C1CCCCC1Cl 314, C-Cl in COC(=O)Cl 360
ΔH = 592 - 674 = -82 kJ/mol

CC(=O)Oc1c(O)cccc1N(C)C + water (O) -> acetic acid (CC(=O)O) + CN(C)c1cccc(O)c1O
Broken: C-O in CC(=O)Oc1c(O)cccc1N(C)C 260, O-H in water (O) 496
Formed: C-O in acetic acid (CC(=O)O) 457, O-H in CN(C)c1cccc(O)c1O 321
ΔH = 756 - 778 = -22 kJ/mol